Relaxed molecules, calculated positions (Å). Atoms in the order of the SMILES, hydrogens last

C=C/C=C(/OC)C(=O)NC(C)=O

Bonds of each atom but hydrogen, with their lengths:
C1: C2 1.341, H13 1.081, H14 1.082
C2: C1 1.341, C3 1.451, H15 1.077
C3: C2 1.451, C4 1.349, H16 1.082
C4: C3 1.349, O5 1.366, C7 1.501
O5: C4 1.366, C6 1.415
C6: O5 1.415, H17 1.084, H18 1.090, H19 1.091
C7: C4 1.501, O8 1.213, N9 1.377
O8: C7 1.213
N9: C7 1.377, C10 1.400, H20 1.009
C10: N9 1.400, C11 1.497, O12 1.210
C11: C10 1.497, H21 1.088, H22 1.083, H23 1.087
O12: C10 1.210

Double bonds: C1=C2, C3=C4, C7=O8, C10=O12

atom,x (Å),y (Å),z (Å)
C1,0.539,3.297,1.995
C2,0.095,2.225,1.323
C3,1.017,1.221,0.827
C4,0.724,0.100,0.137
O5,1.658,-0.795,-0.301
C6,3.016,-0.528,-0.006
C7,-0.661,-0.327,-0.252
O8,-1.654,0.301,0.049
N9,-0.679,-1.496,-0.980
C10,-1.772,-2.198,-1.502
C11,-3.150,-1.659,-1.275
O12,-1.547,-3.216,-2.117
H13,-0.146,4.047,2.364
H14,1.593,3.445,2.190
H15,-0.957,2.089,1.136
H16,2.059,1.413,1.046
H17,3.579,-1.347,-0.439
H18,3.180,-0.494,1.071
H19,3.331,0.416,-0.454
H20,0.213,-1.927,-1.169
H21,-3.352,-1.572,-0.209
H22,-3.850,-2.337,-1.748
H23,-3.239,-0.657,-1.687

CC/C=C/N(C)CC

Bonds of each atom but hydrogen, with their lengths:
C1: C2 1.526, H9 1.091, H10 1.090, H11 1.089
C2: C1 1.526, C3 1.498, H12 1.093, H13 1.094
C3: C2 1.498, C4 1.341, H14 1.084
C4: C3 1.341, N5 1.387, H15 1.085
N5: C4 1.387, C6 1.444, C7 1.455
C6: N5 1.444, H16 1.088, H17 1.097, H18 1.089
C7: N5 1.455, C8 1.524, H19 1.091, H20 1.091
C8: C7 1.524, H21 1.089, H22 1.089, H23 1.090

Double bond: C3=C4

atom,x (Å),y (Å),z (Å)
C1,2.341,2.441,0.182
C2,2.426,0.935,-0.049
C3,1.231,0.204,0.483
C4,0.469,-0.592,-0.281
N5,-0.597,-1.381,0.125
C6,-1.048,-1.208,1.486
C7,-1.649,-1.567,-0.863
C8,-2.527,-0.342,-1.089
H9,2.247,2.662,1.246
H10,3.230,2.951,-0.189
H11,1.470,2.859,-0.321
H12,2.529,0.729,-1.117
H13,3.336,0.557,0.426
H14,1.003,0.335,1.535
H15,0.701,-0.695,-1.336
H16,-1.862,-1.903,1.681
H17,-1.395,-0.188,1.695
H18,-0.231,-1.431,2.171
H19,-1.169,-1.856,-1.799
H20,-2.260,-2.412,-0.542
H21,-3.067,-0.071,-0.183
H22,-3.259,-0.536,-1.871
H23,-1.920,0.512,-1.389

COC(C=O)(CC(F)F)OC

Bonds of each atom but hydrogen, with their lengths:
C1: O2 1.424, H12 1.085, H13 1.089, H14 1.091
O2: C1 1.424, C3 1.393
C3: O2 1.393, C4 1.540, C6 1.525, O10 1.408
C4: C3 1.540, O5 1.202, H15 1.100
O5: C4 1.202
C6: C3 1.525, C7 1.504, H16 1.090, H17 1.089
C7: C6 1.504, F8 1.363, F9 1.358, H18 1.088
F8: C7 1.363
F9: C7 1.358
O10: C3 1.408, C11 1.420
C11: O10 1.420, H19 1.085, H20 1.091, H21 1.089

Double bond: C4=O5

atom,x (Å),y (Å),z (Å)
C1,-1.657,-1.179,-1.538
O2,-0.660,-0.177,-1.362
C3,0.083,-0.285,-0.189
C4,0.690,-1.690,-0.015
O5,1.210,-2.275,-0.927
C6,1.185,0.760,-0.325
C7,1.961,0.968,0.946
F8,2.592,-0.187,1.301
F9,2.924,1.903,0.741
O10,-0.701,-0.120,0.969
C11,-1.461,1.079,1.014
H12,-2.287,-0.837,-2.352
H13,-1.204,-2.132,-1.808
H14,-2.259,-1.296,-0.636
H15,0.606,-2.113,0.997
H16,0.740,1.707,-0.629
H17,1.870,0.441,-1.109
H18,1.359,1.283,1.796
H19,-2.071,1.015,1.909
H20,-0.821,1.960,1.081
H21,-2.100,1.173,0.137

C=CCCSCC(C)C

Bonds of each atom but hydrogen, with their lengths:
C1: C2 1.332, H10 1.083, H11 1.081
C2: C1 1.332, C3 1.498, H12 1.084
C3: C2 1.498, C4 1.525, H13 1.093, H14 1.091
C4: C3 1.525, S5 1.806, H15 1.090, H16 1.091
S5: C4 1.806, C6 1.808
C6: S5 1.808, C7 1.527, H17 1.093, H18 1.091
C7: C6 1.527, C8 1.525, C9 1.522, H19 1.095
C8: C7 1.525, H20 1.091, H21 1.090, H22 1.091
C9: C7 1.522, H23 1.088, H24 1.091, H25 1.090

Double bond: C1=C2

atom,x (Å),y (Å),z (Å)
C1,-1.106,0.389,-3.550
C2,-1.016,-0.805,-2.967
C3,-1.146,-1.037,-1.493
C4,0.154,-1.580,-0.908
S5,0.064,-2.037,0.837
C6,-0.366,-0.455,1.599
C7,0.618,0.692,1.382
C8,0.074,1.945,2.059
C9,2.009,0.357,1.900
H10,-1.307,1.281,-2.970
H11,-0.991,0.507,-4.618
H12,-0.812,-1.678,-3.577
H13,-1.943,-1.757,-1.290
H14,-1.418,-0.101,-1.004
H15,0.968,-0.872,-1.066
H16,0.434,-2.506,-1.413
H17,-0.430,-0.682,2.666
H18,-1.365,-0.160,1.275
H19,0.683,0.891,0.307
H20,-0.005,1.789,3.136
H21,0.735,2.795,1.892
H22,-0.916,2.206,1.683
H23,2.421,-0.517,1.399
H24,1.969,0.142,2.969
H25,2.688,1.197,1.751